Conformers (computed, gas phase, atoms numbered as in the SMILES, hydrogens last, machine-learned potential, ±0.1 kcal/mol):

O/N=C\[C@H]1C[C@H](C(F)(F)F)C[C@H]1O:

conformer	shape	energy above the lowest (kcal/mol)
1	H14-O1-N2-C3 -177°; N2-C3-C4-C5 168°; C5-C6-C7-F8 -176°; C11-C12-O13-H23 -177°	0.00
2	H14-O1-N2-C3 179°; N2-C3-C4-C5 85°; C5-C6-C7-F8 -176°; C11-C12-O13-H23 -68°	0.61
3	H14-O1-N2-C3 -179°; N2-C3-C4-C5 124°; C5-C6-C7-F8 64°; C11-C12-O13-H23 -68°	0.96
4	H14-O1-N2-C3 -178°; N2-C3-C4-C5 161°; C5-C6-C7-F8 -63°; C11-C12-O13-H23 151°; hydrogen bond O13-H···O1 2.08 Å	1.48
5	H14-O1-N2-C3 -180°; N2-C3-C4-C5 -48°; C5-C6-C7-F8 -60°; C11-C12-O13-H23 81°; hydrogen bond O13-H···O1 1.92 Å	2.17

O/N=C/[C@H]1C[C@H]([C@@H](O)c2cc(F)nnn2)CCS1:

conformer	shape	energy above the lowest (kcal/mol)
1	H19-O1-N2-C3 179°; N2-C3-C4-C5 4°; C5-C6-C7-O8 -56°; C6-C7-O8-H26 -61°; C6-C7-C9-C10 -114°; C3 on C4 axial; C7 on C6 equatorial	0.00
2	H19-O1-N2-C3 180°; N2-C3-C4-C5 -5°; C5-C6-C7-O8 55°; C6-C7-O8-H26 73°; C6-C7-C9-C10 105°; C3 on C4 axial; C7 on C6 equatorial	0.86
3	H19-O1-N2-C3 180°; N2-C3-C4-C5 113°; C5-C6-C7-O8 -56°; C6-C7-O8-H26 -63°; C6-C7-C9-C10 -117°; C3 on C4 axial; C7 on C6 equatorial	2.02
4	H19-O1-N2-C3 -179°; N2-C3-C4-C5 7°; C5-C6-C7-O8 70°; C6-C7-O8-H26 -7°; C6-C7-C9-C10 -95°; C3 on C4 axial; C7 on C6 equatorial	2.11

O/N=C/[C@H]1C[C@@H]([C@H](O)c2cc(F)nnn2)CCS1:

conformer	shape	energy above the lowest (kcal/mol)
1	H19-O1-N2-C3 -179°; N2-C3-C4-C5 -3°; C5-C6-C7-O8 58°; C6-C7-O8-H26 60°; C6-C7-C9-C10 117°; C3 on C4 equatorial; C7 on C6 equatorial	0.00
2	H19-O1-N2-C3 179°; N2-C3-C4-C5 -4°; C5-C6-C7-O8 -169°; C6-C7-O8-H26 -100°; C6-C7-C9-C10 -82°; C3 on C4 equatorial; C7 on C6 equatorial; hydrogen bond O8-H···N15 2.06 Å	0.01
3	H19-O1-N2-C3 -179°; N2-C3-C4-C5 120°; C5-C6-C7-O8 62°; C6-C7-O8-H26 -112°; C6-C7-C9-C10 -67°; C3 on C4 equatorial; C7 on C6 equatorial; hydrogen bond O8-H···N15 2.00 Å	0.16
4	H19-O1-N2-C3 -179°; N2-C3-C4-C5 118°; C5-C6-C7-O8 -168°; C6-C7-O8-H26 -99°; C6-C7-C9-C10 -83°; C3 on C4 equatorial; C7 on C6 equatorial; hydrogen bond O8-H···N15 2.06 Å	0.48
5	H19-O1-N2-C3 -180°; N2-C3-C4-C5 -4°; C5-C6-C7-O8 -58°; C6-C7-O8-H26 -76°; C6-C7-C9-C10 -105°; C3 on C4 equatorial; C7 on C6 equatorial	0.72

O/N=C\[C@H]1C[C@H]([C@H](O)c2cc(F)nnn2)CCS1:

conformer	shape	energy above the lowest (kcal/mol)
1	H19-O1-N2-C3 177°; N2-C3-C4-C5 77°; C5-C6-C7-O8 -65°; C6-C7-O8-H26 64°; C6-C7-C9-C10 124°; C3 on C4 axial; C7 on C6 equatorial	0.00
2	H19-O1-N2-C3 178°; N2-C3-C4-C5 74°; C5-C6-C7-O8 -178°; C6-C7-O8-H26 -81°; C6-C7-C9-C10 -98°; C3 on C4 axial; C7 on C6 equatorial; hydrogen bond O8-H···N15 2.20 Å	0.04
3	H19-O1-N2-C3 176°; N2-C3-C4-C5 75°; C5-C6-C7-O8 62°; C6-C7-O8-H26 53°; C6-C7-C9-C10 101°; C3 on C4 axial; C7 on C6 equatorial	0.86
4	H19-O1-N2-C3 177°; N2-C3-C4-C5 74°; C5-C6-C7-O8 174°; C6-C7-O8-H26 -16°; C6-C7-C9-C10 89°; C3 on C4 axial; C7 on C6 equatorial	2.96

O/N=C/[C@H]1C[C@H](COc2cccc3c2NCC3)C[C@H]2CCC[C@@H]2C1:

conformer	shape	energy above the lowest (kcal/mol)
1	H25-O1-N2-C3 180°; N2-C3-C4-C5 114°; C5-C6-C7-O8 -70°; C6-C7-O8-C9 -176°; C7-O8-C9-C10 -4°	0.00
2	H25-O1-N2-C3 -180°; N2-C3-C4-C5 99°; C5-C6-C7-O8 179°; C6-C7-O8-C9 176°; C7-O8-C9-C10 2°	0.55
3	H25-O1-N2-C3 -179°; N2-C3-C4-C5 100°; C5-C6-C7-O8 -58°; C6-C7-O8-C9 -180°; C7-O8-C9-C10 2°	0.65
4	H25-O1-N2-C3 180°; N2-C3-C4-C5 117°; C5-C6-C7-O8 165°; C6-C7-O8-C9 -75°; C7-O8-C9-C10 -8°	1.43
5	H25-O1-N2-C3 179°; N2-C3-C4-C5 -137°; C5-C6-C7-O8 56°; C6-C7-O8-C9 -97°; C7-O8-C9-C10 -48°	1.75

O/N=C/[C@H]1C[C@@H](COc2cccc3c2NCC3)C[C@H]2CCC[C@@H]2C1:

conformer	shape	energy above the lowest (kcal/mol)
1	H25-O1-N2-C3 179°; N2-C3-C4-C5 114°; C5-C6-C7-O8 -62°; C6-C7-O8-C9 175°; C7-O8-C9-C10 7°	0.00
2	H25-O1-N2-C3 180°; N2-C3-C4-C5 -125°; C5-C6-C7-O8 -177°; C6-C7-O8-C9 -175°; C7-O8-C9-C10 -3°	0.14
3	H25-O1-N2-C3 180°; N2-C3-C4-C5 107°; C5-C6-C7-O8 -57°; C6-C7-O8-C9 -67°; C7-O8-C9-C10 -24°	0.28
4	H25-O1-N2-C3 -180°; N2-C3-C4-C5 -126°; C5-C6-C7-O8 61°; C6-C7-O8-C9 -178°; C7-O8-C9-C10 -3°	0.37
5	H25-O1-N2-C3 -180°; N2-C3-C4-C5 -4°; C5-C6-C7-O8 -175°; C6-C7-O8-C9 -121°; C7-O8-C9-C10 -40°	1.54